**Computed conformers (isolated molecules, atoms numbered as in the SMILES, hydrogens last, ±0.1 kcal/mol)**

**C[Si](C)(C)CC(=N)CN**

conformer: shape | relative energy (kcal/mol)
- 1: C1-Si2-C5-C6 -48°; Si2-C5-C6-N7 -79°; C5-C6-C8-N9 -168°; C6-C8-N9-H24 81°; hydrogen bond N7-H···N9 2.22 Å | 0.00
- 2: C1-Si2-C5-C6 55°; Si2-C5-C6-N7 81°; C5-C6-C8-N9 173°; C6-C8-N9-H24 48° | 0.14
- 3: C1-Si2-C5-C6 -70°; Si2-C5-C6-N7 77°; C5-C6-C8-N9 -178°; C6-C8-N9-H24 83°; hydrogen bond N7-H···N9 2.20 Å | 0.20
- 4: C1-Si2-C5-C6 -67°; Si2-C5-C6-N7 84°; C5-C6-C8-N9 157°; C6-C8-N9-H24 150° | 0.44

**C[Si](C)(C)CC(=N)c1ccc(N)cc1**

- 1: C1-Si2-C5-C6 57°; Si2-C5-C6-N7 -96°; C5-C6-C8-C9 38°; C10-C11-N12-H29 156° | 0.00
- 2: C1-Si2-C5-C6 -71°; Si2-C5-C6-N7 -102°; C5-C6-C8-C9 39°; C10-C11-N12-H29 -157° | 0.00
- 3: C1-Si2-C5-C6 62°; Si2-C5-C6-N7 97°; C5-C6-C8-C9 -36°; C10-C11-N12-H29 158° | 0.01
- 4: C1-Si2-C5-C6 -167°; Si2-C5-C6-N7 -87°; C5-C6-C8-C9 -142°; C10-C11-N12-H29 -158° | 0.12
- 5: C1-Si2-C5-C6 53°; Si2-C5-C6-N7 76°; C5-C6-C8-C9 -157°; C10-C11-N12-H29 -26° | 0.58

**Cc1ccc(C(=N)CN)cc1**

- 1: C4-C5-C6-N7 -30°; C5-C6-C8-N9 -173°; C6-C8-N9-H20 -49° | 0.00
- 2: C4-C5-C6-N7 150°; C5-C6-C8-N9 -165°; C6-C8-N9-H20 -145°; hydrogen bond N9-H···N7 2.15 Å | 0.81
- 3: C4-C5-C6-N7 -30°; C5-C6-C8-N9 83°; C6-C8-N9-H20 62° | 1.13
- 4: C4-C5-C6-N7 152°; C5-C6-C8-N9 -53°; C6-C8-N9-H20 178° | 1.85
- 5: C4-C5-C6-N7 38°; C5-C6-C8-N9 54°; C6-C8-N9-H20 175° | 2.32

**Cc1ccc(C(=N)CP(C)C)cc1**

- 1: C4-C5-C6-N7 147°; C5-C6-C8-P9 89°; C6-C8-P9-C10 175° | 0.00
- 2: C4-C5-C6-N7 34°; C5-C6-C8-P9 89°; C6-C8-P9-C10 56° | 0.29
- 3: C4-C5-C6-N7 143°; C5-C6-C8-P9 -83°; C6-C8-P9-C10 59° | 0.35
- 4: C4-C5-C6-N7 37°; C5-C6-C8-P9 74°; C6-C8-P9-C10 74° | 0.49
- 5: C4-C5-C6-N7 146°; C5-C6-C8-P9 -66°; C6-C8-P9-C10 -67° | 0.51

**Cc1ccc(C(=N)Cc2ccc(C#N)cc2)cc1**

- 1: C4-C5-C6-N7 -1°; C5-C6-C8-C9 180°; C6-C8-C9-C10 86° | 0.00
- 2: C4-C5-C6-N7 38°; C5-C6-C8-C9 66°; C6-C8-C9-C10 -113° | 0.50
- 3: C4-C5-C6-N7 145°; C5-C6-C8-C9 -63°; C6-C8-C9-C10 117° | 0.51
- 4: C4-C5-C6-N7 38°; C5-C6-C8-C9 70°; C6-C8-C9-C10 74° | 0.52
- 5: C4-C5-C6-N7 40°; C5-C6-C8-C9 70°; C6-C8-C9-C10 68° | 0.53

**Cc1ccc(C(=N)Cc2cccs2)cc1**

- 1: C4-C5-C6-N7 -3°; C5-C6-C8-C9 -177°; C6-C8-C9-C10 -87° | 0.00
- 2: C4-C5-C6-N7 -7°; C5-C6-C8-C9 75°; C6-C8-C9-C10 31° | 0.88
- 3: C4-C5-C6-N7 148°; C5-C6-C8-C9 -59°; C6-C8-C9-C10 124° | 1.33
- 4: C4-C5-C6-N7 -36°; C5-C6-C8-C9 -60°; C6-C8-C9-C10 119° | 1.36
- 5: C4-C5-C6-N7 -145°; C5-C6-C8-C9 65°; C6-C8-C9-C10 66° | 1.57